## Bonds broken and formed (calculated, gas phase, 298.15 K, bond dissociation enthalpies in kJ/mol, ±3 kJ/mol)

C=Cc1nc2nc(C(C)NC)c(NO)c(F)c2nc1C(F)(F)F + ClCl -> C=Cc1nc2nc(C(CCl)NC)c(NO)c(F)c2nc1C(F)(F)F + Cl: ΔH -105.4 kJ/mol
  broken: C-H in C=Cc1nc2nc(C(C)NC)c(NO)c(F)c2nc1C(F)(F)F 428.2, Cl-Cl in ClCl 242.0
  formed: C-Cl in C=Cc1nc2nc(C(CCl)NC)c(NO)c(F)c2nc1C(F)(F)F 344.5, H-Cl in Cl 431.1